# Computed deprotonation enthalpies of CCOC(=O)COS(=O)(=O)O (gas phase, 298.15 K, machine-learned potential, ±2 kJ/mol)

ion formed: atom, deprotonation enthalpy (kJ/mol)
CCOC(=O)COS(=O)(=O)[O-]: O, 1311.3